Heats of reaction, calculated (isolated molecules, 298.15 K, ±0.03 eV):

| reaction | heat of reaction (eV) | Gibbs energy of reaction (eV) | log10 K |
| --- | --- | --- | --- |
| C=C(COC=CC(C)=O)C(N)=O + CO (methanol) -> C=C(COC=CC(C)(O)OC)C(N)=O | -0.217 | 0.379 | -6.4 |
| C=C(COC=CC(C)=O)CC(=O)O + C (methane) -> C=C(C)COC=CC(C)=O + CC(=O)O (acetic acid) | 0.069 | -0.057 | 1.0 |
| C=C(COC=CC(C)=O)CC(C)=O + NO (hydroxylamine) -> C=C(COC=CC(C)=NO)CC(C)=O + O (water) | -0.458 | -0.367 | 6.2 |